A distorted molecule: calculated positions (Å) and forces (kJ/mol/Å, ±0.9); atoms in the order of the SMILES, hydrogens last

COC/C=C\C(=O)CCN

Energy above the relaxed shape: 267.7 kJ/mol

atom x y z Fx Fy Fz
C1 0.967 -0.674 -4.118 202.6 6.9 -66.2
O2 1.742 -0.571 -2.918 29.8 63.0 -254.6
C3 0.952 -0.399 -1.850 -50.7 -284.4 285.6
C4 1.867 -0.464 -0.657 -240.9 248.6 407.2
C5 1.342 -0.114 0.678 251.1 -267.7 -514.5
C6 -0.090 -0.108 0.915 25.2 261.3 270.7
O7 -0.945 -0.022 0.056 -24.3 -71.8 3.5
C8 -0.382 0.237 2.445 -59.5 -325.0 75.1
C9 -1.868 0.254 2.831 404.0 959.4 369.0
N10 -2.180 1.753 2.391 -233.9 -173.4 -263.7
H11 0.232 -1.465 -3.966 15.9 -24.3 -47.6
H12 0.431 0.246 -4.409 29.6 -12.7 40.9
H13 1.811 -0.858 -4.873 -179.3 -14.3 60.7
H14 0.315 0.474 -1.790 -13.8 26.0 -38.9
H15 0.286 -1.358 -1.703 41.4 161.1 -37.3
H16 2.946 -0.532 -0.769 -23.4 -17.9 -21.2
H17 2.123 -0.195 1.411 -40.6 24.7 76.2
H18 0.256 1.030 2.838 -54.9 47.6 -52.3
H19 -0.073 -0.589 3.120 75.1 -31.4 -82.4
H20 -2.050 0.483 3.964 60.3 -154.4 -178.5
H21 -2.398 -0.423 2.420 -361.5 -452.0 -260.5
H22 -2.325 1.660 1.304 61.7 38.3 228.9
H23 -3.172 1.944 2.657 86.1 -7.6 -0.2